**Bond dissociation enthalpies, computed (isolated molecules, 298.15 K, from a machine-learned potential, ±0.02 eV)**

**O=C(S)CCC(=O)c1ccco1**

bond,radicals formed,bond dissociation enthalpy (eV)
C-S,O=[C]CCC(=O)c1ccco1 + [SH] (sulfanyl radical),3.257
C-C,O=[C]S + [CH2]CC(=O)c1ccco1,3.571
C-C,[CH2]C(=O)S + [CH2]C(=O)c1ccco1,3.480
C-C,[CH2]CC(=O)S + O=[C]c1ccco1,3.789
C-C,O=[C]CCC(=O)S + [c]1ccco1,4.691
S-H,O=C([S])CCC(=O)c1ccco1 + [H] (hydrogen atom),3.851
C-H,O=C(S)[CH]CC(=O)c1ccco1 + [H] (hydrogen atom),4.064
C-H,O=C(S)C[CH]C(=O)c1ccco1 + [H] (hydrogen atom),4.042
C-H,O=C(S)CCC(=O)c1[c]cco1 + [H] (hydrogen atom),5.250
C-H,O=C(S)CCC(=O)c1c[c]co1 + [H] (hydrogen atom),5.214
C-H,O=C(S)CCC(=O)c1cc[c]o1 + [H] (hydrogen atom),5.190

**O=C([SiH3])CCC(=O)c1ccc(Cl)cc1**

bond,radicals formed,bond dissociation enthalpy (eV)
C-Si,O=[C]CCC(=O)c1ccc(Cl)cc1 + [SiH3],3.107
C-C,O=[C][SiH3] + [CH2]CC(=O)c1ccc(Cl)cc1,3.323
C-C,[CH2]C(=O)[SiH3] + [CH2]C(=O)c1ccc(Cl)cc1,3.422
C-C,[CH2]CC(=O)[SiH3] + O=[C]c1ccc(Cl)cc1,3.730
C-C,O=[C]CCC(=O)[SiH3] + Clc1cc[c]cc1,4.344
C-Cl,O=C([SiH3])CCC(=O)c1cc[c]cc1 + [Cl] (chlorine atom),4.200
Si-H,O=C([SiH2])CCC(=O)c1ccc(Cl)cc1 + [H] (hydrogen atom),3.869
C-H,O=C([SiH3])[CH]CC(=O)c1ccc(Cl)cc1 + [H] (hydrogen atom),3.944
C-H,O=C([SiH3])C[CH]C(=O)c1ccc(Cl)cc1 + [H] (hydrogen atom),3.998
C-H,O=C([SiH3])CCC(=O)c1[c]cc(Cl)cc1 + [H] (hydrogen atom),4.862
C-H,O=C([SiH3])CCC(=O)c1c[c]c(Cl)cc1 + [H] (hydrogen atom),4.969